Calculated bonds broken and formed (isolated molecules, 298.15 K, bond dissociation enthalpies in kcal/mol, from a machine-learned potential, ±0.5 kcal/mol)

CS(=O)C(C=O)CCO + Cl → OCCCl + CS(=O)CC=O
Broken: C-C in CS(=O)C(C=O)CCO 84.9, Cl-H in Cl 103.0
Formed: C-Cl in OCCCl 86.0, C-H in CS(=O)CC=O 92.0
ΔH = 187.9 - 178.0 = 9.9 kcal/mol